Electron affinities of radicals (computed, gas phase, 298.15 K, from a machine-learned potential, ±0.5 kcal/mol):

radical	anion	electron affinity (kcal/mol)
CC(=O)O[N]CC(N)=O	CC(=O)O[N-]CC(N)=O	42.4
CC(=O)O[N]CC(F)(F)F	CC(=O)O[N-]CC(F)(F)F	43.2
[CH2]C(=O)ONCC(F)(F)F	[CH2-]C(=O)ONCC(F)(F)F	54.5
[CH2]C(=O)ONCC(N)=O	[CH2-]C(=O)ONCC(N)=O	55.2
CC(=O)ONCC([NH])=O	CC(=O)ONCC([NH-])=O	74.5